Calculated effects of one substituent (isolated molecules, 298.15 K, from a machine-learned potential, ±0.02 eV):

**Bond dissociation enthalpy**

substituent: molecule, product, bond dissociation enthalpy (eV)
fluoro: C=CC(O)CC(=O)CF, C=C[CH]O + [CH2]C(=O)CF, 2.833
phenoxy: C=CC(O)CC(=O)COc1ccccc1, C=C[CH]O + [CH2]C(=O)COc1ccccc1, 2.838
bromo: C=CC(O)CC(=O)CBr, C=C[CH]O + [CH2]C(=O)CBr, 2.900
H: C=CC(O)CC(C)=O, C=C[CH]O + [CH2]C(C)=O, 2.935
benzyl: C=CC(O)CC(=O)CCc1ccccc1, C=C[CH]O + [CH2]C(=O)CCc1ccccc1, 2.944
2-hydroxyethyl: C=CC(O)CC(=O)CCCO, C=C[CH]O + [CH2]C(=O)CCCO, 2.956
trimethylsilyl: C=CC(O)CC(=O)C[Si](C)(C)C, C=C[CH]O + [CH2]C(=O)C[Si](C)(C)C, 2.973

amino: NCC#CC[N+](=O)[O-], [C]#CCN + [CH2][N+](=O)[O-], 5.204
fluoro: O=[N+]([O-])CC#CCF, [CH2][N+](=O)[O-] + [C]#CCF, 5.222
dimethylamino: CN(C)CC#CC[N+](=O)[O-], [C]#CCN(C)C + [CH2][N+](=O)[O-], 5.224
formyl: O=CCC#CC[N+](=O)[O-], [C]#CCC=O + [CH2][N+](=O)[O-], 5.224
hydroxy: O=[N+]([O-])CC#CCO, [CH2][N+](=O)[O-] + [C]#CCO, 5.225
chloro: O=[N+]([O-])CC#CCCl, [CH2][N+](=O)[O-] + [C]#CCCl, 5.225
mercapto: O=[N+]([O-])CC#CCS, [CH2][N+](=O)[O-] + [C]#CCS, 5.226
methyl: CCC#CC[N+](=O)[O-], [C]#CCC + [CH2][N+](=O)[O-], 5.228
H: CC#CC[N+](=O)[O-], [C]#CC + [CH2][N+](=O)[O-], 5.230
cyano: N#CCC#CC[N+](=O)[O-], [C]#CCC#N + [CH2][N+](=O)[O-], 5.230
bromo: O=[N+]([O-])CC#CCBr, [CH2][N+](=O)[O-] + [C]#CCBr, 5.231
ethynyl: C#CCC#CC[N+](=O)[O-], [C]#CCC#C + [CH2][N+](=O)[O-], 5.233
cyclopropyl: O=[N+]([O-])CC#CCC1CC1, [CH2][N+](=O)[O-] + [C]#CCC1CC1, 5.234
ethyl: CCCC#CC[N+](=O)[O-], [C]#CCCC + [CH2][N+](=O)[O-], 5.235
isopropyl: CC(C)CC#CC[N+](=O)[O-], [C]#CCC(C)C + [CH2][N+](=O)[O-], 5.236
methoxy: COCC#CC[N+](=O)[O-], [C]#CCOC + [CH2][N+](=O)[O-], 5.242
acetoxy: CC(=O)OCC#CC[N+](=O)[O-], [C]#CCOC(C)=O + [CH2][N+](=O)[O-], 5.244
trifluoromethyl: O=[N+]([O-])CC#CCC(F)(F)F, [CH2][N+](=O)[O-] + [C]#CCC(F)(F)F, 5.257
acetamido: CC(=O)NCC#CC[N+](=O)[O-], [C]#CCNC(C)=O + [CH2][N+](=O)[O-], 5.260
aminomethyl: NCCC#CC[N+](=O)[O-], [C]#CCCN + [CH2][N+](=O)[O-], 5.272
methylthio: CSCC#CC[N+](=O)[O-], [C]#CCSC + [CH2][N+](=O)[O-], 5.273
carboxy: O=C(O)CC#CC[N+](=O)[O-], [C]#CCC(=O)O + [CH2][N+](=O)[O-], 5.273
tert-butyl: CC(C)(C)CC#CC[N+](=O)[O-], [C]#CCC(C)(C)C + [CH2][N+](=O)[O-], 5.274
methoxycarbonyl: COC(=O)CC#CC[N+](=O)[O-], [C]#CCC(=O)OC + [CH2][N+](=O)[O-], 5.275
vinyl: C=CCC#CC[N+](=O)[O-], [C]#CCC=C + [CH2][N+](=O)[O-], 5.276
hydroxymethyl: O=[N+]([O-])CC#CCCO, [CH2][N+](=O)[O-] + [C]#CCCO, 5.278
acetyl: CC(=O)CC#CC[N+](=O)[O-], [C]#CCC(C)=O + [CH2][N+](=O)[O-], 5.284
phenyl: O=[N+]([O-])CC#CCc1ccccc1, [CH2][N+](=O)[O-] + [C]#CCc1ccccc1, 5.288
benzyl: O=[N+]([O-])CC#CCCc1ccccc1, [CH2][N+](=O)[O-] + [C]#CCCc1ccccc1, 5.288
nitro: O=[N+]([O-])CC#CC[N+](=O)[O-], [CH2][N+](=O)[O-] + [C]#CC[N+](=O)[O-], 5.293
methylsulfonyl: CS(=O)(=O)CC#CC[N+](=O)[O-], [C]#CCS(C)(=O)=O + [CH2][N+](=O)[O-], 5.318
carbamoyl: NC(=O)CC#CC[N+](=O)[O-], [C]#CCC(N)=O + [CH2][N+](=O)[O-], 5.336

**Deprotonation enthalpy**

substituent: molecule, product, deprotonation enthalpy (eV)
nitro: CN(C)c1cccc(NC[N+](=O)[O-])c1, CN(C)c1cccc(N[CH-][N+](=O)[O-])c1, 15.178
formyl: CN(C)c1cccc(NCC=O)c1, CN(C)c1cccc(N[CH-]C=O)c1, 15.306
acetyl: CC(=O)CNc1cccc(N(C)C)c1, CC(=O)[CH-]Nc1cccc(N(C)C)c1, 15.426
carboxy: CN(C)c1cccc(NCC(=O)O)c1, CN(C)c1cccc(N[CH-]C(=O)O)c1, 15.577
methylsulfonyl: CN(C)c1cccc(NCS(C)(=O)=O)c1, CN(C)c1cccc(N[CH-]S(C)(=O)=O)c1, 15.644
methoxycarbonyl: COC(=O)CNc1cccc(N(C)C)c1, COC(=O)[CH-]Nc1cccc(N(C)C)c1, 15.716
cyano: CN(C)c1cccc(NCC#N)c1, CN(C)c1cccc(N[CH-]C#N)c1, 15.755
carbamoyl: CN(C)c1cccc(NCC(N)=O)c1, CN(C)c1cccc(N[CH-]C(N)=O)c1, 15.941